Computed positions (Å), a relaxed molecule. Atoms in the order of the SMILES, hydrogens last

N=C(CCF)OCc1ccncc1:

N1: at (1.110, -2.145, -1.752)
C2: at (0.124, -1.352, -1.675)
C3: at (-0.908, -1.042, -2.724)
C4: at (-1.106, 0.442, -2.927)
F5: at (0.089, 1.014, -3.343)
O6: at (-0.131, -0.664, -0.545)
C7: at (0.810, -0.854, 0.518)
C8: at (0.490, 0.152, 1.579)
C9: at (0.171, -0.237, 2.873)
C10: at (-0.097, 0.744, 3.826)
N11: at (-0.072, 2.051, 3.569)
C12: at (0.232, 2.414, 2.319)
C13: at (0.520, 1.516, 1.302)
H14: at (1.156, -2.558, -2.677)
H15: at (-1.862, -1.471, -2.411)
H16: at (-0.616, -1.511, -3.662)
H17: at (-1.847, 0.630, -3.702)
H18: at (-1.404, 0.931, -2.003)
H19: at (0.737, -1.874, 0.893)
H20: at (1.817, -0.714, 0.123)
H21: at (0.128, -1.282, 3.143)
H22: at (-0.346, 0.461, 4.841)
H23: at (0.249, 3.479, 2.127)
H24: at (0.760, 1.871, 0.309)

Bonds of each atom but hydrogen, with their lengths:
N1: C2 1.268, H14 1.014
C2: N1 1.268, C3 1.504, O6 1.347
C3: C2 1.504, C4 1.511, H15 1.092, H16 1.089
C4: C3 1.511, F5 1.389, H17 1.089, H18 1.087
F5: C4 1.389
O6: C2 1.347, C7 1.432
C7: O6 1.432, C8 1.497, H19 1.089, H20 1.091
C8: C7 1.497, C9 1.388, C13 1.392
C9: C8 1.388, C10 1.394, H21 1.080
C10: C9 1.394, N11 1.332, H22 1.083
N11: C10 1.332, C12 1.337
C12: N11 1.337, C13 1.387, H23 1.082
C13: C8 1.392, C12 1.387, H24 1.082